Heats of reaction, calculated (gas phase, 298.15 K, machine-learned potential, ±3 kJ/mol)

reaction: type; heat of reaction (kJ/mol); ΔG (kJ/mol)
C=CC1CC1c1ccncc1 + hydrogen chloride, Cl -> CC(Cl)C1CC1c1ccncc1: addition of hydrogen chloride to the C=C bond; -74.3; -28.9
C=CC1CC1c1ccncc1 + nitric acid, O[N+](=O)[O-] -> C=CC1CC1c1ccncc1[N+](=O)[O-] + water, O: nitration of the aromatic ring with nitric acid; -112.2; -104.1
C=CC1CC1c1ccncc1 + hydrogen, [H][H] -> CCC1CC1c1ccncc1: hydrogenation of the C=C bond; -126.8; -90.4
C=CC1CC1c1ccncc1 + nitric acid, O[N+](=O)[O-] -> C=CC1CC1c1ccnc([N+](=O)[O-])c1 + water, O: nitration of the aromatic ring with nitric acid; -120.1; -113.0